**Effects of one substituent, calculated (isolated molecules, 298.15 K, ±2 kJ/mol)**

Bond dissociation enthalpy:

substituent: molecule | product | bond dissociation enthalpy (kJ/mol)
- tert-butyl: CSCC(C)CC(C)(C)C | [CH2]C(CSC)CC(C)(C)C + [H] | 423
- benzyl: CSCC(C)CCc1ccccc1 | [CH2]C(CCc1ccccc1)CSC + [H] | 424
- acetoxy: CSCC(C)COC(C)=O | [CH2]C(COC(C)=O)CSC + [H] | 424
- formyl: CSCC(C)CC=O | [CH2]C(CC=O)CSC + [H] | 425
- hydroxymethyl: CSCC(C)CCO | [CH2]C(CCO)CSC + [H] | 426
- amino: CSCC(C)CN | [CH2]C(CN)CSC + [H] | 426
- vinyl: C=CCC(C)CSC | [CH2]C(CC=C)CSC + [H] | 426
- hydroxy: CSCC(C)CO | [CH2]C(CO)CSC + [H] | 426
- ethynyl: C#CCC(C)CSC | C#CCC([CH2])CSC + [H] | 427
- bromo: CSCC(C)CBr | [CH2]C(CBr)CSC + [H] | 427
- carboxy: CSCC(C)CC(=O)O | [CH2]C(CSC)CC(=O)O + [H] | 428
- mercapto: CSCC(C)CS | [CH2]C(CS)CSC + [H] | 429

- dimethylamino: CC(=O)c1ccc2ccc(N(C)C)nc2c1 | CC(=O)c1ccc2c[c]c(N(C)C)nc2c1 + [H] | 462
- vinyl: C=Cc1ccc2ccc(C(C)=O)cc2n1 | C=Cc1[c]cc2ccc(C(C)=O)cc2n1 + [H] | 469
- amino: CC(=O)c1ccc2ccc(N)nc2c1 | CC(=O)c1ccc2c[c]c(N)nc2c1 + [H] | 472
- ethyl: CCc1ccc2ccc(C(C)=O)cc2n1 | CCc1[c]cc2ccc(C(C)=O)cc2n1 + [H] | 472
- aminomethyl: CC(=O)c1ccc2ccc(CN)nc2c1 | CC(=O)c1ccc2c[c]c(CN)nc2c1 + [H] | 472
- hydroxymethyl: CC(=O)c1ccc2ccc(CO)nc2c1 | CC(=O)c1ccc2c[c]c(CO)nc2c1 + [H] | 475
- mercapto: CC(=O)c1ccc2ccc(S)nc2c1 | CC(=O)c1ccc2c[c]c(S)nc2c1 + [H] | 476
- ethynyl: C#Cc1ccc2ccc(C(C)=O)cc2n1 | C#Cc1[c]cc2ccc(C(C)=O)cc2n1 + [H] | 477
- chloro: CC(=O)c1ccc2ccc(Cl)nc2c1 | CC(=O)c1ccc2c[c]c(Cl)nc2c1 + [H] | 480
- acetyl: CC(=O)c1ccc2ccc(C(C)=O)nc2c1 | CC(=O)c1ccc2c[c]c(C(C)=O)nc2c1 + [H] | 482
- formyl: CC(=O)c1ccc2ccc(C=O)nc2c1 | CC(=O)c1ccc2c[c]c(C=O)nc2c1 + [H] | 483
- carboxy: CC(=O)c1ccc2ccc(C(=O)O)nc2c1 | CC(=O)c1ccc2c[c]c(C(=O)O)nc2c1 + [H] | 486

Deprotonation enthalpy:

substituent: molecule | product | deprotonation enthalpy (kJ/mol)
- nitro: NC(CCc1ccccc1)C[N+](=O)[O-] | NC([CH-][N+](=O)[O-])CCc1ccccc1 | 1469
- formyl: NC(CC=O)CCc1ccccc1 | NC([CH-]C=O)CCc1ccccc1 | 1485
- acetyl: CC(=O)CC(N)CCc1ccccc1 | CC(=O)[CH-]C(N)CCc1ccccc1 | 1499
- methylsulfonyl: CS(=O)(=O)CC(N)CCc1ccccc1 | CS(=O)(=O)[CH-]C(N)CCc1ccccc1 | 1516
- carboxy: NC(CCc1ccccc1)CC(=O)O | NC([CH-]C(=O)O)CCc1ccccc1 | 1520
- methoxycarbonyl: COC(=O)CC(N)CCc1ccccc1 | COC(=O)[CH-]C(N)CCc1ccccc1 | 1527
- carbamoyl: NC(=O)CC(N)CCc1ccccc1 | NC(=O)[CH-]C(N)CCc1ccccc1 | 1535
- cyano: N#CCC(N)CCc1ccccc1 | N#C[CH-]C(N)CCc1ccccc1 | 1544